Calculated conformers of C=Cc1nnnc2cc(OCc3cncnc3)c(C)cc12 (gas phase, atoms numbered as in the SMILES, hydrogens last, ±0.1 kcal/mol)

conformer	shape	relative energy (kcal/mol)
1	C1-C2-C3-N4 -1°; C8-C9-O10-C11 0°; C9-O10-C11-C12 180°; O10-C11-C12-C13 -85°	0.00
2	C1-C2-C3-N4 -2°; C8-C9-O10-C11 2°; C9-O10-C11-C12 180°; O10-C11-C12-C13 138°	0.26
3	C1-C2-C3-N4 2°; C8-C9-O10-C11 -1°; C9-O10-C11-C12 74°; O10-C11-C12-C13 -147°	0.58
4	C1-C2-C3-N4 0°; C8-C9-O10-C11 1°; C9-O10-C11-C12 73°; O10-C11-C12-C13 31°	0.59
5	C1-C2-C3-N4 143°; C8-C9-O10-C11 -2°; C9-O10-C11-C12 -180°; O10-C11-C12-C13 -139°	1.59